Conformers (calculated, gas phase, atoms numbered as in the SMILES, hydrogens last, machine-learned potential, ±0.4 kJ/mol):

CC[C@@]1(C)[C@H]([C@@H](O)[C@@H](C)CC(F)(F)F)[C@@H](S)N[C@H]1CO

{"conformer": "1", "shape": "C1-C2-C3-C4 56°; C3-C5-C6-O7 49°; C5-C6-O7-H31 61°; C5-C6-C8-C9 175°; C6-C8-C10-C11 -62°", "relative_energy_kj_per_mol": 0.0}
{"conformer": "2", "shape": "C1-C2-C3-C4 -157°; C3-C5-C6-O7 59°; C5-C6-O7-H31 -61°; C5-C6-C8-C9 171°; C6-C8-C10-C11 179°; hydrogen bond O20-H···N17 2.20 Å", "relative_energy_kj_per_mol": 1.0}
{"conformer": "3", "shape": "C1-C2-C3-C4 177°; C3-C5-C6-O7 65°; C5-C6-O7-H31 -169°; C5-C6-C8-C9 170°; C6-C8-C10-C11 179°", "relative_energy_kj_per_mol": 2.8}
{"conformer": "4", "shape": "C1-C2-C3-C4 -60°; C3-C5-C6-O7 64°; C5-C6-O7-H31 -170°; C5-C6-C8-C9 169°; C6-C8-C10-C11 179°", "relative_energy_kj_per_mol": 5.2}
{"conformer": "5", "shape": "C1-C2-C3-C4 57°; C3-C5-C6-O7 53°; C5-C6-O7-H31 -176°; C5-C6-C8-C9 -50°; C6-C8-C10-C11 62°", "relative_energy_kj_per_mol": 6.8}

CC[C@@]1(C)[C@H]([C@@H](O)[C@@H](C)CC(F)(F)F)[C@H](S)N[C@@H]1CO

{"conformer": "1", "shape": "C1-C2-C3-C4 -56°; C3-C5-C6-O7 -53°; C5-C6-O7-H31 -31°; C5-C6-C8-C9 50°; C6-C8-C10-C11 168°; hydrogen bond O7-H···N17 1.93 Å", "relative_energy_kj_per_mol": 0.0}
{"conformer": "2", "shape": "C1-C2-C3-C4 -167°; C3-C5-C6-O7 50°; C5-C6-O7-H31 -172°; C5-C6-C8-C9 165°; C6-C8-C10-C11 139°", "relative_energy_kj_per_mol": 5.4}
{"conformer": "3", "shape": "C1-C2-C3-C4 66°; C3-C5-C6-O7 -53°; C5-C6-O7-H31 -64°; C5-C6-C8-C9 55°; C6-C8-C10-C11 174°", "relative_energy_kj_per_mol": 18.1}
{"conformer": "4", "shape": "C1-C2-C3-C4 -167°; C3-C5-C6-O7 43°; C5-C6-O7-H31 -177°; C5-C6-C8-C9 -52°; C6-C8-C10-C11 165°", "relative_energy_kj_per_mol": 21.8}
{"conformer": "5", "shape": "C1-C2-C3-C4 -63°; C3-C5-C6-O7 54°; C5-C6-O7-H31 60°; C5-C6-C8-C9 178°; C6-C8-C10-C11 -67°; hydrogen bond O20-H···N17 2.26 Å", "relative_energy_kj_per_mol": 22.2}

CC[C@@]1(C)[C@H](NN)NCN1C

{"conformer": "1", "shape": "C1-C2-C3-C4 169°; C3-C5-N6-N7 -90°; C5-N6-N7-H22 92°; hydrogen bond N7-H···N8 2.21 Å", "relative_energy_kj_per_mol": 0.0}
{"conformer": "2", "shape": "C1-C2-C3-C4 177°; C3-C5-N6-N7 178°; C5-N6-N7-H22 26°", "relative_energy_kj_per_mol": 7.3}
{"conformer": "3", "shape": "C1-C2-C3-C4 51°; C3-C5-N6-N7 -90°; C5-N6-N7-H22 -25°; hydrogen bond N7-H···N8 2.21 Å", "relative_energy_kj_per_mol": 8.5}
{"conformer": "4", "shape": "C1-C2-C3-C4 -55°; C3-C5-N6-N7 179°; C5-N6-N7-H22 26°", "relative_energy_kj_per_mol": 9.6}
{"conformer": "5", "shape": "C1-C2-C3-C4 -65°; C3-C5-N6-N7 166°; C5-N6-N7-H22 83°", "relative_energy_kj_per_mol": 12.2}

CC[C@@]1(C)C[C@@](Br)(C(=O)O)OCN1C(=O)OC

{"conformer": "1", "shape": "C1-C2-C3-C4 -52°; C5-C6-C8-O9 -25°; C6-C8-O10-H28 177°; C12-N13-C14-O15 -8°; N13-C14-O16-C17 178°", "relative_energy_kj_per_mol": 0.0}
{"conformer": "2", "shape": "C1-C2-C3-C4 165°; C5-C6-C8-O9 -20°; C6-C8-O10-H28 178°; C12-N13-C14-O15 -160°; N13-C14-O16-C17 178°", "relative_energy_kj_per_mol": 4.9}
{"conformer": "3", "shape": "C1-C2-C3-C4 -54°; C5-C6-C8-O9 137°; C6-C8-O10-H28 -177°; C12-N13-C14-O15 -8°; N13-C14-O16-C17 178°", "relative_energy_kj_per_mol": 5.3}
{"conformer": "4", "shape": "C1-C2-C3-C4 165°; C5-C6-C8-O9 140°; C6-C8-O10-H28 -178°; C12-N13-C14-O15 -160°; N13-C14-O16-C17 178°", "relative_energy_kj_per_mol": 7.8}
{"conformer": "5", "shape": "C1-C2-C3-C4 165°; C5-C6-C8-O9 -19°; C6-C8-O10-H28 178°; C12-N13-C14-O15 17°; N13-C14-O16-C17 -177°", "relative_energy_kj_per_mol": 9.1}

CC[C@@]1(C)C[C@](Br)(C(=O)O)OCN1C(=O)OC

{"conformer": "1", "shape": "C1-C2-C3-C4 170°; C5-C6-C8-O9 34°; C6-C8-O10-H28 5°; C12-N13-C14-O15 7°; N13-C14-O16-C17 -179°; hydrogen bond O10-H···O11 1.97 Å", "relative_energy_kj_per_mol": 0.0}
{"conformer": "2", "shape": "C1-C2-C3-C4 171°; C5-C6-C8-O9 25°; C6-C8-O10-H28 -177°; C12-N13-C14-O15 -172°; N13-C14-O16-C17 180°", "relative_energy_kj_per_mol": 0.6}
{"conformer": "3", "shape": "C1-C2-C3-C4 168°; C5-C6-C8-O9 23°; C6-C8-O10-H28 -177°; C12-N13-C14-O15 8°; N13-C14-O16-C17 -178°", "relative_energy_kj_per_mol": 3.3}
{"conformer": "4", "shape": "C1-C2-C3-C4 -59°; C5-C6-C8-O9 24°; C6-C8-O10-H28 -177°; C12-N13-C14-O15 -168°; N13-C14-O16-C17 179°", "relative_energy_kj_per_mol": 4.4}
{"conformer": "5", "shape": "C1-C2-C3-C4 171°; C5-C6-C8-O9 -141°; C6-C8-O10-H28 177°; C12-N13-C14-O15 -171°; N13-C14-O16-C17 180°", "relative_energy_kj_per_mol": 4.4}

CC[C@@]1(C)C[C@@H](C(C)(C)C)C[C@@H]2NC[C@@H](C(C)(C)C)C[C@H]21

{"conformer": "1", "shape": "C1-C2-C3-C4 -69°; C5-C6-C7-C8 52°; C14-C15-C16-C17 -176°", "relative_energy_kj_per_mol": 0.0}
{"conformer": "2", "shape": "C1-C2-C3-C4 -180°; C5-C6-C7-C8 173°; C14-C15-C16-C17 178°", "relative_energy_kj_per_mol": 3.1}
{"conformer": "3", "shape": "C1-C2-C3-C4 -180°; C5-C6-C7-C8 -69°; C14-C15-C16-C17 56°", "relative_energy_kj_per_mol": 3.8}
{"conformer": "4", "shape": "C1-C2-C3-C4 -50°; C5-C6-C7-C8 -169°; C14-C15-C16-C17 -178°", "relative_energy_kj_per_mol": 7.4}